Electron affinities of radicals, computed (gas phase, 298.15 K, ±1.9 kJ/mol)

radical	anion	electron affinity (kJ/mol)
[CH2]C(=O)NCC(=N)[SiH3]	[CH2-]C(=O)NCC(=N)[SiH3]	174
CC(=O)[N]CC(=N)[SiH3]	CC(=O)[N-]CC(=N)[SiH3]	305
[CH2]C(=O)NCC=N	[CH2-]C(=O)NCC=N	165
CC(=O)[N]CC=N	CC(=O)[N-]CC=N	302
[CH2]C(=O)OC(=N)C[SiH3]	[CH2-]C(=O)OC(=N)C[SiH3]	241